# Conformers (calculated, gas phase, atoms numbered as in the SMILES, hydrogens last, machine-learned potential, ±0.1 kcal/mol)

## C#C[C@@H]1O[C@@H]2CCC[C@H](CN)[C@@H]2S1

{"conformer": "1", "shape": "C8-C9-C10-N11 -180°; C9-C10-N11-H26 -54°; O4 on C5 equatorial; C10 on C9 equatorial; S13 on C12 axial", "relative_energy_kcal_per_mol": 0.00}
{"conformer": "2", "shape": "C8-C9-C10-N11 175°; C9-C10-N11-H26 167°; O4 on C5 equatorial; C10 on C9 equatorial; S13 on C12 axial", "relative_energy_kcal_per_mol": 0.26}
{"conformer": "3", "shape": "C8-C9-C10-N11 64°; C9-C10-N11-H26 169°; O4 on C5 equatorial; C10 on C9 equatorial; S13 on C12 axial", "relative_energy_kcal_per_mol": 0.29}
{"conformer": "4", "shape": "C8-C9-C10-N11 64°; C9-C10-N11-H26 72°; O4 on C5 equatorial; C10 on C9 equatorial; S13 on C12 axial", "relative_energy_kcal_per_mol": 0.44}
{"conformer": "5", "shape": "C8-C9-C10-N11 -60°; C9-C10-N11-H26 -69°; O4 on C5 equatorial; C10 on C9 equatorial; S13 on C12 axial", "relative_energy_kcal_per_mol": 1.09}

## C#C[C@@H]1O[C@@H]2CCC[C@H](CN)[C@H]2S1

{"conformer": "1", "shape": "C8-C9-C10-N11 -66°; C9-C10-N11-H26 163°; O4 on C5 equatorial; C10 on C9 equatorial; S13 on C12 equatorial", "relative_energy_kcal_per_mol": 0.00}
{"conformer": "2", "shape": "C8-C9-C10-N11 64°; C9-C10-N11-H26 72°; O4 on C5 equatorial; C10 on C9 equatorial; S13 on C12 equatorial", "relative_energy_kcal_per_mol": 0.21}
{"conformer": "3", "shape": "C8-C9-C10-N11 -61°; C9-C10-N11-H26 -158°; O4 on C5 equatorial; C10 on C9 equatorial; S13 on C12 equatorial", "relative_energy_kcal_per_mol": 0.58}
{"conformer": "4", "shape": "C8-C9-C10-N11 -179°; C9-C10-N11-H26 -54°", "relative_energy_kcal_per_mol": 5.23}
{"conformer": "5", "shape": "C8-C9-C10-N11 65°; C9-C10-N11-H26 69°", "relative_energy_kcal_per_mol": 5.40}

## C#C[C@@H]1O[C@@H]2CCSCO[C@@H]2[C@H]1C#Cc1c[nH]c2ccccc12

{"conformer": "1", "shape": "differs in other angles", "relative_energy_kcal_per_mol": 0.00}
{"conformer": "2", "shape": "differs in other angles", "relative_energy_kcal_per_mol": 0.04}
{"conformer": "3", "shape": "differs in other angles", "relative_energy_kcal_per_mol": 0.04}
{"conformer": "4", "shape": "differs in other angles", "relative_energy_kcal_per_mol": 2.06}
{"conformer": "5", "shape": "differs in other angles", "relative_energy_kcal_per_mol": 5.10}

## C#C[C@@H]1O[C@@H]2CCSCO[C@H]2[C@H]1C#Cc1c[nH]c2ccccc12

{"conformer": "1", "shape": "differs in other angles", "relative_energy_kcal_per_mol": 0.00}
{"conformer": "2", "shape": "differs in other angles", "relative_energy_kcal_per_mol": 0.53}
{"conformer": "3", "shape": "differs in other angles", "relative_energy_kcal_per_mol": 0.59}
{"conformer": "4", "shape": "differs in other angles", "relative_energy_kcal_per_mol": 1.23}
{"conformer": "5", "shape": "differs in other angles", "relative_energy_kcal_per_mol": 1.37}

## C#C[C@@H]1O[C@H]2CCSCO[C@@H]2[C@@H]1C#Cc1c[nH]c2ccccc12

{"conformer": "1", "shape": "differs in other angles", "relative_energy_kcal_per_mol": 0.00}
{"conformer": "2", "shape": "differs in other angles", "relative_energy_kcal_per_mol": 0.80}
{"conformer": "3", "shape": "differs in other angles", "relative_energy_kcal_per_mol": 1.65}
{"conformer": "4", "shape": "differs in other angles", "relative_energy_kcal_per_mol": 3.89}
{"conformer": "5", "shape": "differs in other angles", "relative_energy_kcal_per_mol": 3.90}

## C#C[C@@H]1OC[C@H](C(=O)OC)c2nonc21

{"conformer": "1", "shape": "C5-C6-C7-O8 -31°; C6-C7-O9-C10 175°", "relative_energy_kcal_per_mol": 0.00}
{"conformer": "2", "shape": "C5-C6-C7-O8 103°; C6-C7-O9-C10 179°", "relative_energy_kcal_per_mol": 0.35}
{"conformer": "3", "shape": "C5-C6-C7-O8 64°; C6-C7-O9-C10 179°", "relative_energy_kcal_per_mol": 0.98}
{"conformer": "4", "shape": "C5-C6-C7-O8 -114°; C6-C7-O9-C10 -179°", "relative_energy_kcal_per_mol": 1.54}